**Geometry of O=C(Nc1c[nH]cn1)[C@@H]1CNC[C@@H]2Cc3nncnc3CC[C@H]21, C15H19N7O (computed, gas phase, Å, at the energy minimum)**

Rotational constants (GHz): 0.513, 0.126, 0.108

42
C15H19N7O
C -0.33 0.72 -6.16
N -0.78 -0.07 -2.84
H -2.25 -1.36 3.11
N -0.48 1.99 -5.71
C -0.26 0.09 0.69
C -2.06 -0.73 2.25
O -1.08 1.76 -1.55
H 1.79 1.65 1.56
C 2.56 -0.17 2.37
C -1.16 -0.38 -0.46
C -2.63 -0.39 -0.05
C -0.56 -0.72 1.97
N -2.78 -1.26 1.11
H -0.25 -1.76 1.81
H -3.24 -0.76 -0.86
H 3.13 0.92 0.68
N 3.82 -0.57 2.50
H -0.83 2.79 -3.72
H -0.88 -1.41 -0.74
H -0.52 1.13 0.89
C 4.06 -1.36 3.56
H -0.45 2.82 -6.26
N 3.18 -1.76 4.47
H 5.07 -1.71 3.70
C -1.00 0.54 -1.65
H -2.93 0.65 0.16
N 1.92 -1.35 4.34
C 0.16 -0.16 3.21
H -0.33 -0.52 4.11
H -0.71 -1.07 -2.89
H 1.28 0.56 -0.71
H 1.50 -1.00 0.07
C 1.20 0.04 0.25
C 2.21 0.70 1.21
C -0.68 1.93 -4.34
C -0.64 0.59 -4.06
H -0.16 0.48 -7.19
N -0.43 -0.16 -5.18
H 0.08 0.93 3.20
C 1.59 -0.57 3.31
H -3.76 -1.36 1.34
H -2.37 0.30 2.50